Bond dissociation enthalpies, calculated (gas phase, 298.15 K, machine-learned potential, ±0.02 eV):

OCCC(F)(F)F

| bond | radicals formed | bond dissociation enthalpy (eV) |
| --- | --- | --- |
| C-O | [OH] + [CH2]CC(F)(F)F | 4.096 |
| C-C | [CH2]O + [CH2]C(F)(F)F | 3.888 |
| C-C | [CH2]CO + F[C](F)F | 4.394 |
| C-F | OCC[C](F)F + [F] | 5.532 |
| O-H | [O]CCC(F)(F)F + [H] | 4.596 |
| C-H | O[CH]CC(F)(F)F + [H] | 4.136 |
| C-H | OC[CH]C(F)(F)F + [H] | 4.486 |

C=CC=C=CC(C)=O

| bond | radicals formed | bond dissociation enthalpy (eV) |
| --- | --- | --- |
| C-C | [CH]=C + [CH]=C=CC(C)=O | 3.995 |
| C-C | [CH]=C=CC=C + C[C]=O | 2.996 |
| C-C | C=CC=C=C[C]=O + [CH3] | 3.746 |
| C-H | [CH]=CC=C=CC(C)=O + [H] | 4.860 |
| C-H | C=[C]C=C=CC(C)=O + [H] | 4.537 |
| C-H | C=C[C]=C=CC(C)=O + [H] | 3.656 |
| C-H | C=CC=C=[C]C(C)=O + [H] | 3.715 |
| C-H | [CH2]C(=O)C=C=CC=C + [H] | 4.185 |

CSCC=CC#N

| bond | radicals formed | bond dissociation enthalpy (eV) |
| --- | --- | --- |
| C-S | [CH3] + N#CC=CC[S] | 3.288 |
| C-S | C[S] + [CH2]C=CC#N | 2.488 |
| C-C | [CH2]SC + [CH]=CC#N | 4.256 |
| C-C | [CH]=CCSC + [C]#N | 5.792 |
| C-H | [CH2]SCC=CC#N + [H] | 4.113 |
| C-H | CS[CH]C=CC#N + [H] | 3.436 |
| C-H | CSC[C]=CC#N + [H] | 4.826 |
| C-H | CSCC=[C]C#N + [H] | 4.664 |

CSCCCCCS

| bond | radicals formed | bond dissociation enthalpy (eV) |
| --- | --- | --- |
| C-S | [CH3] + [S]CCCCCS | 3.167 |
| C-S | C[S] + [CH2]CCCCS | 3.151 |
| C-C | [CH2]SC + [CH2]CCCS | 3.526 |
| C-C | [CH2]CSC + [CH2]CCS | 3.811 |
| C-C | [CH2]CCSC + [CH2]CS | 3.819 |
| C-C | [CH2]CCCSC + [CH2]S | 3.606 |
| C-S | [CH2]CCCCSC + [SH] | 3.240 |
| C-H | [CH2]SCCCCCS + [H] | 4.045 |
| C-H | CS[CH]CCCCS + [H] | 4.026 |
| C-H | CSC[CH]CCCS + [H] | 4.220 |
| C-H | CSCC[CH]CCS + [H] | 4.200 |
| C-H | CSCCC[CH]CS + [H] | 4.222 |
| C-H | CSCCCC[CH]S + [H] | 4.037 |
| S-H | CSCCCCC[S] + [H] | 3.764 |

O=C(S)CCCl

| bond | radicals formed | bond dissociation enthalpy (eV) |
| --- | --- | --- |
| C-S | O=[C]CCCl + [SH] | 3.229 |
| C-C | O=[C]S + [CH2]CCl | 3.474 |
| C-C | [CH2]C(=O)S + [CH2]Cl | 3.602 |
| C-Cl | [CH2]CC(=O)S + [Cl] | 3.642 |
| S-H | O=C([S])CCCl + [H] | 3.859 |
| C-H | O=C(S)[CH]CCl + [H] | 4.072 |
| C-H | O=C(S)C[CH]Cl + [H] | 4.237 |

FCCPc1ccco1

| bond | radicals formed | bond dissociation enthalpy (eV) |
| --- | --- | --- |
| C-F | [F] + [CH2]CPc1ccco1 | 4.831 |
| C-C | [CH2]F + [CH2]Pc1ccco1 | 3.817 |
| C-P | [CH2]CF + [PH]c1ccco1 | 2.908 |
| C-P | FCC[PH] + [c]1ccco1 | 4.072 |
| C-H | F[CH]CPc1ccco1 + [H] | 4.248 |
| C-H | FC[CH]Pc1ccco1 + [H] | 4.231 |
| P-H | FCC[P]c1ccco1 + [H] | 3.279 |
| C-H | FCCPc1[c]cco1 + [H] | 5.202 |
| C-H | FCCPc1c[c]co1 + [H] | 5.190 |
| C-H | FCCPc1cc[c]o1 + [H] | 5.168 |

CC=C(O)CC(F)(F)F

| bond | radicals formed | bond dissociation enthalpy (eV) |
| --- | --- | --- |
| C-C | [CH3] + [CH]=C(O)CC(F)(F)F | 4.487 |
| C-O | CC=[C]CC(F)(F)F + [OH] | 4.720 |
| C-C | CC=[C]O + [CH2]C(F)(F)F | 4.479 |
| C-C | [CH2]C(O)=CC + F[C](F)F | 3.730 |
| C-F | CC=C(O)C[C](F)F + [F] | 5.515 |
| C-H | [CH2]C=C(O)CC(F)(F)F + [H] | 3.733 |
| C-H | C[C]=C(O)CC(F)(F)F + [H] | 4.789 |
| O-H | CC=C([O])CC(F)(F)F + [H] | 3.534 |
| C-H | CC=C(O)[CH]C(F)(F)F + [H] | 3.812 |

COCC(=O)NCN

| bond | radicals formed | bond dissociation enthalpy (eV) |
| --- | --- | --- |
| C-O | [CH3] + NCNC(=O)C[O] | 3.630 |
| C-O | C[O] + [CH2]C(=O)NCN | 3.595 |
| C-C | [CH2]OC + NCN[C]=O | 3.701 |
| C-N | COC[C]=O + [NH]CN | 4.308 |
| C-N | COCC([NH])=O + [CH2]N | 4.156 |
| C-N | [CH2]NC(=O)COC + [NH2] | 3.583 |
| C-H | [CH2]OCC(=O)NCN + [H] | 4.211 |
| C-H | CO[CH]C(=O)NCN + [H] | 3.870 |
| N-H | COCC(=O)[N]CN + [H] | 4.861 |
| C-H | COCC(=O)N[CH]N + [H] | 4.052 |
| N-H | COCC(=O)NC[NH] + [H] | 4.432 |